# Reaction thermochemistry (calculated, gas phase, 298.15 K, machine-learned potential, ±0.7 kcal/mol)

reaction: reaction enthalpy (kcal/mol)
C=CCC(O)COS(=O)(=O)O + water (O) ⇌ O=S(=O)(O)OCC(O)CCCO: -9.7
C=CCC(O)COS(=O)(=O)O + water (O) ⇌ C=CCC(O)CO + O=S(=O)(O)O: 7.4
C=CCC(O)COS(=O)(=O)O + methane (C) ⇌ C=CCC(C)O + COS(=O)(=O)O: 8.4
C=CCC(O)COS(=O)(=O)O + chlorine (ClCl) ⇌ C=CC(Cl)C(O)COS(=O)(=O)O + hydrogen chloride (Cl): -26.9
C=CCC(O)COS(=O)(=O)O + hydrogen chloride (Cl) ⇌ O=S(=O)(O)OCC(O)CCCCl: -14.0
C=CCC(O)COS(=O)(=O)O + bromine (BrBr) ⇌ O=S(=O)(O)OCC(O)CC(Br)CBr: -25.7
C=CCC(O)COS(=O)(=O)O + hydrogen chloride (Cl) ⇌ CC(Cl)CC(O)COS(=O)(=O)O: -15.4
C=CCC(O)COS(=O)(=O)O ⇌ C=CCC=COS(=O)(=O)O + water (O): 16.8